## Electron affinities of radicals, calculated (isolated molecules, 298.15 K, ±2 kJ/mol)

{"radical": "CC(C)C1CCC([S])C1", "anion": "CC(C)C1CCC([S-])C1", "electron_affinity_kj_per_mol": 204.4}